Enthalpies of homolysis (calculated, gas phase, 298.15 K, some bonds left out, ±0.5 kcal/mol)

CC(CC#N)C1CC1

| bond | radicals formed | enthalpy of homolysis (kcal/mol) |
| --- | --- | --- |
| C-C | [CH2]C(C)C1CC1 + [C]#N | 122.2 |
| C-H | CC(CC#N)C1[CH]C1 + hydrogen atom, [H] | 108.8 |
| C-H | CC(CC#N)[C]1CC1 + hydrogen atom, [H] | 106.8 |
| C-H | [CH2]C(CC#N)C1CC1 + hydrogen atom, [H] | 102.3 |
| C-C | C[CH]CC#N + [CH]1CC1 | 99.4 |
| C-H | C[C](CC#N)C1CC1 + hydrogen atom, [H] | 97.3 |
| C-H | CC([CH]C#N)C1CC1 + hydrogen atom, [H] | 93.5 |
| C-C | methyl radical, [CH3] + N#CC[CH]C1CC1 | 88.7 |
| C-C | C[CH]C1CC1 + [CH2]C#N | 81.5 |

CC(CC(=O)O)N(C)C

| bond | radicals formed | enthalpy of homolysis (kcal/mol) |
| --- | --- | --- |
| C-O | CC(C[C]=O)N(C)C + hydroxyl radical, [OH] | 111.7 |
| O-H | CC(CC([O])=O)N(C)C + hydrogen atom, [H] | 105.3 |
| C-H | [CH2]C(CC(=O)O)N(C)C + hydrogen atom, [H] | 102.3 |
| C-H | CC([CH]C(=O)O)N(C)C + hydrogen atom, [H] | 95.5 |
| C-C | [CH2]C(C)N(C)C + O=[C]O | 95.2 |
| C-H | C[C](CC(=O)O)N(C)C + hydrogen atom, [H] | 93.9 |
| C-H | [CH2]N(C)C(C)CC(=O)O + hydrogen atom, [H] | 93.6 |
| C-C | methyl radical, [CH3] + CN(C)[CH]CC(=O)O | 82.8 |
| C-N | C[CH]CC(=O)O + C[N]C | 79.6 |
| C-C | C[CH]N(C)C + [CH2]C(=O)O | 79.4 |
| C-N | C[N]C(C)CC(=O)O + methyl radical, [CH3] | 78.4 |

CC(CC(C)(C)C)OO

| bond | radicals formed | enthalpy of homolysis (kcal/mol) |
| --- | --- | --- |
| C-H | [CH2]C(CC(C)(C)C)OO + hydrogen atom, [H] | 102.8 |
| C-H | [CH2]C(C)(C)CC(C)OO + hydrogen atom, [H] | 102.3 |
| C-H | CC([CH]C(C)(C)C)OO + hydrogen atom, [H] | 99.1 |
| C-C | [CH2]C(C)OO + tert-butyl radical, C[C](C)C | 86.0 |
| C-C | C[C](C)CC(C)OO + methyl radical, [CH3] | 86.0 |
| O-H | CC(CC(C)(C)C)O[O] + hydrogen atom, [H] | 84.4 |
| C-O | C[CH]CC(C)(C)C + [O]O | 70.2 |
| O-O | CC([O])CC(C)(C)C + hydroxyl radical, [OH] | 44.3 |

CC(CC(N)=O)C(N)=O

| bond | radicals formed | enthalpy of homolysis (kcal/mol) |
| --- | --- | --- |
| N-H | CC(CC(N)=O)C([NH])=O + hydrogen atom, [H] | 114.3 |
| N-H | CC(CC([NH])=O)C(N)=O + hydrogen atom, [H] | 113.3 |
| C-H | [CH2]C(CC(N)=O)C(N)=O + hydrogen atom, [H] | 102.2 |
| C-N | CC([C]=O)CC(N)=O + amino radical, [NH2] | 101.1 |
| C-N | CC(C[C]=O)C(N)=O + amino radical, [NH2] | 100.8 |
| C-H | CC([CH]C(N)=O)C(N)=O + hydrogen atom, [H] | 93.3 |
| C-C | [CH2]C(C)C(N)=O + N[C]=O | 91.0 |
| C-H | C[C](CC(N)=O)C(N)=O + hydrogen atom, [H] | 90.6 |
| C-C | C[CH]CC(N)=O + N[C]=O | 88.6 |
| C-C | methyl radical, [CH3] + NC(=O)[CH]CC(N)=O | 83.0 |
| C-C | C[CH]C(N)=O + [CH2]C(N)=O | 82.4 |

CC(CC(N)=O)C1CC1

| bond | radicals formed | enthalpy of homolysis (kcal/mol) |
| --- | --- | --- |
| N-H | CC(CC([NH])=O)C1CC1 + hydrogen atom, [H] | 112.1 |
| C-H | CC(CC(N)=O)C1[CH]C1 + hydrogen atom, [H] | 108.8 |
| C-H | CC(CC(N)=O)[C]1CC1 + hydrogen atom, [H] | 106.2 |
| C-H | [CH2]C(CC(N)=O)C1CC1 + hydrogen atom, [H] | 101.7 |
| C-N | CC(C[C]=O)C1CC1 + amino radical, [NH2] | 98.6 |
| C-C | C[CH]CC(N)=O + [CH]1CC1 | 97.9 |
| C-H | C[C](CC(N)=O)C1CC1 + hydrogen atom, [H] | 95.3 |
| C-H | CC([CH]C(N)=O)C1CC1 + hydrogen atom, [H] | 95.1 |
| C-C | [CH2]C(C)C1CC1 + N[C]=O | 88.0 |
| C-C | methyl radical, [CH3] + NC(=O)C[CH]C1CC1 | 87.9 |
| C-C | C[CH]C1CC1 + [CH2]C(N)=O | 84.0 |

CC(CC(N)=O)[N+](=O)[O-]

| bond | radicals formed | enthalpy of homolysis (kcal/mol) |
| --- | --- | --- |
| N-H | CC(CC([NH])=O)[N+](=O)[O-] + hydrogen atom, [H] | 112.7 |
| C-H | [CH2]C(CC(N)=O)[N+](=O)[O-] + hydrogen atom, [H] | 102.9 |
| C-N | CC(C[C]=O)[N+](=O)[O-] + amino radical, [NH2] | 100.8 |
| C-H | CC([CH]C(N)=O)[N+](=O)[O-] + hydrogen atom, [H] | 96.6 |
| C-H | C[C](CC(N)=O)[N+](=O)[O-] + hydrogen atom, [H] | 91.9 |
| C-C | [CH2]C(C)[N+](=O)[O-] + N[C]=O | 88.8 |
| C-C | methyl radical, [CH3] + NC(=O)C[CH][N+](=O)[O-] | 87.2 |
| C-C | C[CH][N+](=O)[O-] + [CH2]C(N)=O | 83.8 |
| C-N | C[CH]CC(N)=O + O=[N+][O-] | 62.6 |

CC(CC1CC1)C1CC1

| bond | radicals formed | enthalpy of homolysis (kcal/mol) |
| --- | --- | --- |
| C-H | CC(CC1[CH]C1)C1CC1 + hydrogen atom, [H] | 108.6 |
| C-H | CC(CC1CC1)C1[CH]C1 + hydrogen atom, [H] | 108.6 |
| C-H | CC(CC1CC1)[C]1CC1 + hydrogen atom, [H] | 106.3 |
| C-H | CC(C[C]1CC1)C1CC1 + hydrogen atom, [H] | 105.8 |
| C-H | [CH2]C(CC1CC1)C1CC1 + hydrogen atom, [H] | 101.7 |
| C-C | [CH2]C(C)C1CC1 + [CH]1CC1 | 98.5 |
| C-C | C[CH]CC1CC1 + [CH]1CC1 | 97.4 |
| C-H | CC([CH]C1CC1)C1CC1 + hydrogen atom, [H] | 97.3 |
| C-H | C[C](CC1CC1)C1CC1 + hydrogen atom, [H] | 96.1 |
| C-C | methyl radical, [CH3] + [CH](CC1CC1)C1CC1 | 87.0 |
| C-C | C[CH]C1CC1 + [CH2]C1CC1 | 83.6 |

CC(CC1CC1)N(C)C

| bond | radicals formed | enthalpy of homolysis (kcal/mol) |
| --- | --- | --- |
| C-H | CC(CC1[CH]C1)N(C)C + hydrogen atom, [H] | 108.7 |
| C-H | CC(C[C]1CC1)N(C)C + hydrogen atom, [H] | 106.2 |
| C-H | [CH2]C(CC1CC1)N(C)C + hydrogen atom, [H] | 101.9 |
| C-C | [CH2]C(C)N(C)C + [CH]1CC1 | 98.1 |
| C-H | CC([CH]C1CC1)N(C)C + hydrogen atom, [H] | 96.4 |
| C-H | C[C](CC1CC1)N(C)C + hydrogen atom, [H] | 91.8 |
| C-H | [CH2]N(C)C(C)CC1CC1 + hydrogen atom, [H] | 90.9 |
| C-C | methyl radical, [CH3] + CN(C)[CH]CC1CC1 | 81.2 |
| C-C | C[CH]N(C)C + [CH2]C1CC1 | 77.5 |
| C-N | C[CH]CC1CC1 + C[N]C | 77.2 |
| C-N | C[N]C(C)CC1CC1 + methyl radical, [CH3] | 76.3 |